# Bond dissociation enthalpy by substituent, computed (gas phase, 298.15 K, ±0.5 kcal/mol)

substituent: molecule, product, bond dissociation enthalpy (kcal/mol)
vinyl: C=CCC(O)CCO, C=C[CH]C(O)CCO + [H], 86.8
phenyl: OCCC(O)Cc1ccccc1, OCCC(O)[CH]c1ccccc1 + [H], 91.1
ethyl: CCCC(O)CCO, CC[CH]C(O)CCO + [H], 98.9
bromo: OCCC(O)CBr, OCCC(O)[CH]Br + [H], 100.6
fluoro: OCCC(O)CF, OCCC(O)[CH]F + [H], 101.7

fluoro: O=C=C(F)CCF, O=C=C(F)[CH]CF + [H], 79.3
acetoxy: CC(=O)OC(=C=O)CCF, CC(=O)OC(=C=O)[CH]CF + [H], 83.1
4-methylphenyl: Cc1ccc(C(=C=O)CCF)cc1, Cc1ccc(C(=C=O)[CH]CF)cc1 + [H], 89.3
benzyl: O=C=C(CCF)Cc1ccccc1, O=C=C([CH]CF)Cc1ccccc1 + [H], 89.4
cyano: N#CC(=C=O)CCF, N#CC(=C=O)[CH]CF + [H], 93.2

cyclopropyl: CC(=O)NC(C)CCC1CC1, CC(=O)NC(C)[CH]CC1CC1 + [H], 99.3
acetyl: CC(=O)CCC(C)NC(C)=O, CC(=O)C[CH]C(C)NC(C)=O + [H], 99.5
nitro: CC(=O)NC(C)CC[N+](=O)[O-], CC(=O)NC(C)[CH]C[N+](=O)[O-] + [H], 99.7
trifluoromethyl: CC(=O)NC(C)CCC(F)(F)F, CC(=O)NC(C)[CH]CC(F)(F)F + [H], 100.6
acetamido: CC(=O)NCCC(C)NC(C)=O, CC(=O)NC[CH]C(C)NC(C)=O + [H], 100.9